Acidities, calculated (isolated molecules, 298.15 K, machine-learned potential, ±0.5 kcal/mol)

CCCCCCNC(C)=O:

ion formed	atom	deprotonation enthalpy (kcal/mol)
CCCCCC[N-]C(C)=O	N	358.6
[CH2-]C(=O)NCCCCCC	C	374.8

CCCCCCOC(C)=O:

ion formed	atom	deprotonation enthalpy (kcal/mol)
[CH2-]C(=O)OCCCCCC	C	371.2

CCCCCCS:

ion formed	atom	deprotonation enthalpy (kcal/mol)
CCCCCC[S-]	S	354.0

CCCCCCS(C)(=O)=O:

ion formed	atom	deprotonation enthalpy (kcal/mol)
[CH2-]S(=O)(=O)CCCCCC	C	367.1
CCCCC[CH-]S(C)(=O)=O	C	368.4

CCCCCP(=O)(O)O:

ion formed	atom	deprotonation enthalpy (kcal/mol)
CCCCCP(=O)([O-])O	O	331.7

CCCCP(=O)(O)O:

ion formed	atom	deprotonation enthalpy (kcal/mol)
CCCCP(=O)([O-])O	O	332.1